# Deprotonation enthalpies (calculated, gas phase, 298.15 K, ±1.7 kJ/mol)

## dimethylphosphinoacetylene (C#CP(C)C)

ion formed: atom, deprotonation enthalpy (kJ/mol)
[C-]#CP(C)C: C, 1550.1

## methylsulfonylacetylene (C#CS(C)(=O)=O)

[C-]#CS(C)(=O)=O: C, 1459.0
C#CS([CH2-])(=O)=O: C, 1494.2

## methylthioacetylene (C#CSC)

[C-]#CSC: C, 1556.4

## nitroacetylene (C#C[N+](=O)[O-])

[C-]#C[N+](=O)[O-]: C, 1450.7

## silylacetylene (C#C[SiH3])

[C-]#C[SiH3]: C, 1536.6

## trimethylsilylacetylene (C#C[Si](C)(C)C)

[C-]#C[Si](C)(C)C: C, 1553.0